Geometry (calculated, isolated molecules, Å, at the energy minimum)

16
C5H8O3
C 0.668 1.288 0.120
H -0.794 -3.147 -0.259
O 1.654 1.905 -0.224
H -1.116 1.648 1.241
H 1.608 0.785 -1.846
H 0.073 0.670 2.063
C -0.046 1.537 1.412
C 0.131 0.199 -0.804
O -1.001 -1.319 0.806
H 1.043 -1.509 0.248
C -0.973 -2.091 -0.402
H -1.727 -1.821 -1.130
O 0.932 0.098 -1.946
H 0.361 2.422 1.890
H -0.898 0.471 -1.069
C 0.086 -1.135 -0.101
SMILES: CC(=O)[C@@H](O)[C@@H]1CO1

16
C4H9NO2
C 0.848 0.237 0.837
H -2.220 0.208 0.321
H 2.291 1.758 0.484
H 0.889 1.765 -0.608
H -0.398 -1.145 2.064
N -1.667 0.545 -0.457
H -1.324 -1.425 -1.255
C 0.104 -0.950 0.239
O 0.804 0.412 2.036
H 2.158 0.561 -0.834
O -0.668 -1.569 1.236
H 0.863 -1.647 -0.142
H -0.181 -0.169 -1.736
C 1.611 1.135 -0.088
C -0.795 -0.531 -0.910
H -2.314 0.813 -1.185
SMILES: CC(=O)[C@@H](O)CN

13
C3H5NO4
O 1.343 1.306 0.426
C -0.141 0.983 -1.428
H 1.588 -0.269 1.697
O 1.243 -1.113 1.368
H 0.294 -1.586 -0.361
N -1.090 -0.781 0.973
C 0.576 0.594 -0.177
H 0.188 0.335 -2.241
O -1.983 -1.047 0.182
C 0.341 -0.816 0.405
H 0.075 2.018 -1.666
O -1.222 -0.453 2.132
H -1.213 0.828 -1.312
SMILES: CC(=O)[C@@H](O)[N+](=O)[O-]

21
C9H10O2
C -2.857 -0.367 0.084
H -0.165 -1.487 -1.642
C -0.822 0.018 1.319
O 2.750 1.331 0.795
C -0.080 -0.547 0.284
C 1.651 1.375 -1.322
H -2.623 -1.322 -1.824
H -0.310 0.369 2.204
O 1.864 -0.948 1.652
H 1.800 -1.299 -0.373
H 0.615 1.714 -1.287
H 2.485 -0.254 1.918
H 2.304 2.214 -1.537
H 1.717 0.627 -2.111
C 1.428 -0.586 0.373
C -2.121 -0.939 -0.947
C 2.015 0.779 0.004
H -2.775 0.542 2.027
C -2.205 0.107 1.219
C -0.737 -1.030 -0.844
H -3.933 -0.300 0.009
SMILES: CC(=O)[C@@H](O)c1ccccc1

20
C8H9NO2
C 2.573 0.523 0.610
O -0.242 -2.524 -0.075
C 0.993 1.672 1.773
C -1.252 -0.762 -1.339
H -1.013 1.345 -1.429
H -0.411 -2.792 -0.991
H -1.024 0.939 1.724
C 0.317 -0.266 0.540
H 0.762 2.503 2.427
H -1.592 -1.193 0.716
N 2.270 1.554 1.403
C -0.010 0.796 1.374
C 1.645 -0.406 0.155
C -1.824 0.618 -1.463
H 3.613 0.435 0.325
H -2.353 0.707 -2.407
C -0.736 -1.223 0.030
H 1.950 -1.232 -0.471
O -1.177 -1.531 -2.272
H -2.491 0.837 -0.631
SMILES: CC(=O)[C@@H](O)c1ccncc1

17
C6H7NO3
H 0.647 0.056 -1.916
O 2.160 -0.946 0.495
C 1.077 -0.700 0.023
H -2.353 1.232 1.480
C -1.481 1.879 1.393
H 2.654 -1.572 -1.331
C -0.296 -1.792 -1.686
H -1.766 2.848 0.997
O 2.024 -1.464 -2.059
O 0.059 1.834 -0.428
C -0.451 1.249 0.500
N -1.246 -2.443 -1.789
C -0.076 -0.188 0.841
H 0.188 -0.255 1.895
H -1.064 1.999 2.394
C 0.879 -0.922 -1.486
H -0.957 -0.814 0.677
SMILES: CC(=O)CC(=O)[C@@H](O)C#N